Computed conformers (gas phase, atoms numbered as in the SMILES, hydrogens last, from a machine-learned potential, ±0.1 kcal/mol):

CP(C)CC(=S)OCC1CC1:

{"conformer": "1", "shape": "C1-P2-C4-C5 -37°; P2-C4-C5-S6 -89°; C4-C5-O7-C8 -176°; C5-O7-C8-C9 175°; O7-C8-C9-C10 -151°", "energy_above_the_lowest_kcal_per_mol": 0.00}
{"conformer": "2", "shape": "C1-P2-C4-C5 -40°; P2-C4-C5-S6 -89°; C4-C5-O7-C8 -175°; C5-O7-C8-C9 -180°; O7-C8-C9-C10 82°", "energy_above_the_lowest_kcal_per_mol": 0.25}
{"conformer": "3", "shape": "C1-P2-C4-C5 -49°; P2-C4-C5-S6 -92°; C4-C5-O7-C8 -178°; C5-O7-C8-C9 83°; O7-C8-C9-C10 77°", "energy_above_the_lowest_kcal_per_mol": 0.29}
{"conformer": "4", "shape": "C1-P2-C4-C5 -38°; P2-C4-C5-S6 -88°; C4-C5-O7-C8 -178°; C5-O7-C8-C9 -83°; O7-C8-C9-C10 -145°", "energy_above_the_lowest_kcal_per_mol": 0.82}
{"conformer": "5", "shape": "C1-P2-C4-C5 176°; P2-C4-C5-S6 -96°; C4-C5-O7-C8 -176°; C5-O7-C8-C9 179°; O7-C8-C9-C10 -81°", "energy_above_the_lowest_kcal_per_mol": 1.27}

CP(C)CC(=S)OCCCl:

{"conformer": "1", "shape": "C1-P2-C4-C5 63°; P2-C4-C5-S6 -89°; C4-C5-O7-C8 -177°; C5-O7-C8-C9 177°; O7-C8-C9-Cl10 67°", "energy_above_the_lowest_kcal_per_mol": 0.00}
{"conformer": "2", "shape": "C1-P2-C4-C5 -53°; P2-C4-C5-S6 91°; C4-C5-O7-C8 -177°; C5-O7-C8-C9 -85°; O7-C8-C9-Cl10 -68°", "energy_above_the_lowest_kcal_per_mol": 0.08}
{"conformer": "3", "shape": "C1-P2-C4-C5 62°; P2-C4-C5-S6 -88°; C4-C5-O7-C8 -175°; C5-O7-C8-C9 179°; O7-C8-C9-Cl10 -179°", "energy_above_the_lowest_kcal_per_mol": 0.11}
{"conformer": "4", "shape": "C1-P2-C4-C5 63°; P2-C4-C5-S6 -88°; C4-C5-O7-C8 -175°; C5-O7-C8-C9 -86°; O7-C8-C9-Cl10 -176°", "energy_above_the_lowest_kcal_per_mol": 0.20}
{"conformer": "5", "shape": "C1-P2-C4-C5 -39°; P2-C4-C5-S6 -89°; C4-C5-O7-C8 -178°; C5-O7-C8-C9 -83°; O7-C8-C9-Cl10 -64°", "energy_above_the_lowest_kcal_per_mol": 0.24}

CP(C)CC(=S)OCCl:

{"conformer": "1", "shape": "C1-P2-C4-C5 48°; P2-C4-C5-S6 -93°; C4-C5-O7-C8 -176°; C5-O7-C8-Cl9 83°", "energy_above_the_lowest_kcal_per_mol": 0.00}
{"conformer": "2", "shape": "C1-P2-C4-C5 63°; P2-C4-C5-S6 -88°; C4-C5-O7-C8 -179°; C5-O7-C8-Cl9 -84°", "energy_above_the_lowest_kcal_per_mol": 0.66}
{"conformer": "3", "shape": "C1-P2-C4-C5 -39°; P2-C4-C5-S6 -88°; C4-C5-O7-C8 -177°; C5-O7-C8-Cl9 179°", "energy_above_the_lowest_kcal_per_mol": 1.08}
{"conformer": "4", "shape": "C1-P2-C4-C5 78°; P2-C4-C5-S6 -98°; C4-C5-O7-C8 -179°; C5-O7-C8-Cl9 -84°", "energy_above_the_lowest_kcal_per_mol": 1.42}
{"conformer": "5", "shape": "C1-P2-C4-C5 165°; P2-C4-C5-S6 -106°; C4-C5-O7-C8 -173°; C5-O7-C8-Cl9 82°", "energy_above_the_lowest_kcal_per_mol": 1.47}

CP(C)CC(=S)OCO:

{"conformer": "1", "shape": "C1-P2-C4-C5 44°; P2-C4-C5-S6 91°; C4-C5-O7-C8 179°; C5-O7-C8-O9 -71°; O7-C8-O9-H20 77°", "energy_above_the_lowest_kcal_per_mol": 0.00}
{"conformer": "2", "shape": "C1-P2-C4-C5 62°; P2-C4-C5-S6 -88°; C4-C5-O7-C8 -175°; C5-O7-C8-O9 -72°; O7-C8-O9-H20 75°", "energy_above_the_lowest_kcal_per_mol": 0.58}
{"conformer": "3", "shape": "C1-P2-C4-C5 171°; P2-C4-C5-S6 -104°; C4-C5-O7-C8 180°; C5-O7-C8-O9 71°; O7-C8-O9-H20 -76°", "energy_above_the_lowest_kcal_per_mol": 1.63}
{"conformer": "4", "shape": "C1-P2-C4-C5 -77°; P2-C4-C5-S6 -91°; C4-C5-O7-C8 -175°; C5-O7-C8-O9 -73°; O7-C8-O9-H20 76°", "energy_above_the_lowest_kcal_per_mol": 2.14}
{"conformer": "5", "shape": "C1-P2-C4-C5 64°; P2-C4-C5-S6 -88°; C4-C5-O7-C8 -177°; C5-O7-C8-O9 178°; O7-C8-O9-H20 72°", "energy_above_the_lowest_kcal_per_mol": 3.75}

CP(C)CC(=S)OCc1ccc(C(F)(F)F)cc1:

{"conformer": "1", "shape": "C1-P2-C4-C5 37°; P2-C4-C5-S6 87°; C4-C5-O7-C8 176°; C5-O7-C8-C9 -90°; O7-C8-C9-C10 -73°", "energy_above_the_lowest_kcal_per_mol": 0.00}
{"conformer": "2", "shape": "C1-P2-C4-C5 64°; P2-C4-C5-S6 -88°; C4-C5-O7-C8 -176°; C5-O7-C8-C9 -180°; O7-C8-C9-C10 -69°", "energy_above_the_lowest_kcal_per_mol": 0.41}
{"conformer": "3", "shape": "C1-P2-C4-C5 166°; P2-C4-C5-S6 -106°; C4-C5-O7-C8 -170°; C5-O7-C8-C9 76°; O7-C8-C9-C10 -138°", "energy_above_the_lowest_kcal_per_mol": 0.43}
{"conformer": "4", "shape": "C1-P2-C4-C5 64°; P2-C4-C5-S6 -89°; C4-C5-O7-C8 -176°; C5-O7-C8-C9 177°; O7-C8-C9-C10 -100°", "energy_above_the_lowest_kcal_per_mol": 0.52}
{"conformer": "5", "shape": "C1-P2-C4-C5 -79°; P2-C4-C5-S6 100°; C4-C5-O7-C8 175°; C5-O7-C8-C9 -170°; O7-C8-C9-C10 44°", "energy_above_the_lowest_kcal_per_mol": 1.14}

CP(C)CC(=S)OCc1ccccc1:

{"conformer": "1", "shape": "C1-P2-C4-C5 -61°; P2-C4-C5-S6 89°; C4-C5-O7-C8 175°; C5-O7-C8-C9 -94°; O7-C8-C9-C10 -78°", "energy_above_the_lowest_kcal_per_mol": 0.00}
{"conformer": "2", "shape": "C1-P2-C4-C5 -39°; P2-C4-C5-S6 -89°; C4-C5-O7-C8 -176°; C5-O7-C8-C9 179°; O7-C8-C9-C10 -66°", "energy_above_the_lowest_kcal_per_mol": 0.30}
{"conformer": "3", "shape": "C1-P2-C4-C5 -65°; P2-C4-C5-S6 89°; C4-C5-O7-C8 177°; C5-O7-C8-C9 -178°; O7-C8-C9-C10 -77°", "energy_above_the_lowest_kcal_per_mol": 0.35}
{"conformer": "4", "shape": "C1-P2-C4-C5 38°; P2-C4-C5-S6 -98°; C4-C5-O7-C8 -175°; C5-O7-C8-C9 88°; O7-C8-C9-C10 -106°", "energy_above_the_lowest_kcal_per_mol": 0.37}
{"conformer": "5", "shape": "C1-P2-C4-C5 166°; P2-C4-C5-S6 -107°; C4-C5-O7-C8 -169°; C5-O7-C8-C9 77°; O7-C8-C9-C10 -135°", "energy_above_the_lowest_kcal_per_mol": 0.85}